Calculated positions (Å) and forces (eV/Å, ±0.009), distorted molecules. Atoms in the order of the SMILES, hydrogens last

## C#C/C(O)=C/C(=O)CS(C)(=O)=O

Energy above the relaxed shape: 7.959 eV

atom,x (Å),y (Å),z (Å),Fx (eV/Å),Fy (eV/Å),Fz (eV/Å)
C1,-2.602,0.919,-3.989,3.832,0.353,13.348
C2,-2.182,0.914,-2.750,-2.350,0.364,-4.098
C3,-1.799,0.874,-1.189,6.113,-13.367,-15.129
O4,-2.209,1.674,-0.519,-7.097,11.495,5.117
C5,-0.921,-0.209,-0.987,-1.368,5.069,6.675
C6,-0.583,-0.034,0.576,-1.333,-4.415,-1.397
O7,-1.210,0.570,1.501,2.530,-0.817,-2.641
C8,0.377,-1.425,0.881,-2.711,6.333,8.673
S9,1.980,-0.911,0.941,6.323,-6.570,-9.115
C10,2.165,0.305,1.940,-0.695,4.394,4.450
O11,2.234,-0.260,-0.515,-0.846,-2.403,5.001
O12,2.896,-2.203,1.371,-3.651,5.340,-1.287
H13,-2.800,0.845,-4.913,-1.361,-0.429,-6.278
H14,-1.912,1.714,0.335,1.308,-0.288,4.364
H15,-0.540,-1.036,-1.498,0.376,-0.384,-1.104
H16,0.045,-1.603,2.163,0.968,-0.047,-3.872
H17,0.159,-2.176,0.289,-0.712,-3.604,-2.874
H18,1.502,1.155,1.790,-0.547,-0.366,-0.513
H19,3.108,0.817,1.927,0.872,-0.741,-0.178
H20,1.904,-0.084,2.908,0.349,0.082,0.858

## NC[C@@H](CO)CCC(=O)O

Energy above the relaxed shape: 5.246 eV

atom,x (Å),y (Å),z (Å),Fx (eV/Å),Fy (eV/Å),Fz (eV/Å)
N1,2.120,0.404,1.801,1.045,-2.697,2.519
C2,1.884,-0.054,0.428,-2.096,-1.838,0.824
C3,0.486,0.279,0.035,-4.361,-1.635,5.731
C4,0.233,1.773,0.428,-5.974,-2.672,-3.899
O5,0.003,2.063,1.711,1.654,0.636,2.815
C6,-0.146,-0.222,-1.245,11.652,5.298,-0.807
C7,-1.455,-0.384,-1.428,-6.272,-0.538,-2.802
C8,-1.918,-1.605,-0.801,4.095,-5.121,3.265
O9,-1.000,-2.548,-0.280,-6.302,4.935,-2.888
O10,-3.247,-1.626,-0.831,-0.659,-5.260,2.691
H11,3.141,0.238,1.933,-0.818,0.654,-0.006
H12,1.764,-0.354,2.513,0.310,1.815,-1.836
H13,2.011,-1.146,0.319,0.736,0.583,-0.457
H14,2.410,0.628,-0.116,2.551,0.891,-2.065
H15,-0.202,-0.390,0.825,1.578,1.797,-1.008
H16,0.735,2.374,-0.264,1.955,1.639,-0.264
H17,-0.896,1.940,-0.077,2.347,-0.252,1.013
H18,0.818,1.810,2.227,-1.014,0.263,-0.862
H19,0.500,-1.049,-1.459,-0.162,-0.712,-0.804
H20,0.389,0.741,-1.803,-1.772,-2.316,-0.518
H21,-2.080,0.452,-1.096,-0.019,-0.137,-0.214
H22,-1.705,-0.613,-2.544,0.281,0.788,1.592
H23,-3.550,-2.595,-0.335,1.247,3.879,-2.018